# Electron affinities of radicals (calculated, isolated molecules, 298.15 K, ±0.5 kcal/mol)

radical                   anion                      electron affinity (kcal/mol)
[CH2]C(=O)Oc1ccc(C#CC)o1  [CH2-]C(=O)Oc1ccc(C#CC)o1  54.7